# Bond dissociation enthalpies, computed (gas phase, 298.15 K, machine-learned potential, ±0.6 kcal/mol)

## CC(=O)NC1CC(C(F)(F)F)OC1=O

{"bond": "C-H", "radicals_formed": "CC(=O)N[C]1CC(C(F)(F)F)OC1=O + hydrogen atom, [H]", "bond_dissociation_enthalpy_kcal_per_mol": 83.6}
{"bond": "C-C", "radicals_formed": "methyl radical, [CH3] + O=[C]NC1CC(C(F)(F)F)OC1=O", "bond_dissociation_enthalpy_kcal_per_mol": 90.1}
{"bond": "C-N", "radicals_formed": "CC([NH])=O + O=C1[CH]CC(C(F)(F)F)O1", "bond_dissociation_enthalpy_kcal_per_mol": 90.7}
{"bond": "C-C", "radicals_formed": "CC(=O)NC1C[CH]OC1=O + F[C](F)F", "bond_dissociation_enthalpy_kcal_per_mol": 95.5}
{"bond": "C-N", "radicals_formed": "acetyl radical, C[C]=O + [NH]C1CC(C(F)(F)F)OC1=O", "bond_dissociation_enthalpy_kcal_per_mol": 96.6}
{"bond": "C-H", "radicals_formed": "[CH2]C(=O)NC1CC(C(F)(F)F)OC1=O + hydrogen atom, [H]", "bond_dissociation_enthalpy_kcal_per_mol": 98.4}
{"bond": "C-H", "radicals_formed": "CC(=O)NC1C[C](C(F)(F)F)OC1=O + hydrogen atom, [H]", "bond_dissociation_enthalpy_kcal_per_mol": 99.1}
{"bond": "C-H", "radicals_formed": "CC(=O)NC1[CH]C(C(F)(F)F)OC1=O + hydrogen atom, [H]", "bond_dissociation_enthalpy_kcal_per_mol": 100.6}
{"bond": "N-H", "radicals_formed": "CC(=O)[N]C1CC(C(F)(F)F)OC1=O + hydrogen atom, [H]", "bond_dissociation_enthalpy_kcal_per_mol": 108.7}
{"bond": "C-F", "radicals_formed": "CC(=O)NC1CC([C](F)F)OC1=O + fluorine atom, [F]", "bond_dissociation_enthalpy_kcal_per_mol": 126.7}

## CC(=O)NC1CC(C(N)=O)OC1=O

{"bond": "C-H", "radicals_formed": "CC(=O)N[C]1CC(C(N)=O)OC1=O + hydrogen atom, [H]", "bond_dissociation_enthalpy_kcal_per_mol": 83.6}
{"bond": "C-C", "radicals_formed": "CC(=O)NC1C[CH]OC1=O + N[C]=O", "bond_dissociation_enthalpy_kcal_per_mol": 86.4}
{"bond": "C-C", "radicals_formed": "methyl radical, [CH3] + NC(=O)C1CC(N[C]=O)C(=O)O1", "bond_dissociation_enthalpy_kcal_per_mol": 90.0}
{"bond": "C-N", "radicals_formed": "CC([NH])=O + NC(=O)C1C[CH]C(=O)O1", "bond_dissociation_enthalpy_kcal_per_mol": 90.1}
{"bond": "C-H", "radicals_formed": "CC(=O)NC1C[C](C(N)=O)OC1=O + hydrogen atom, [H]", "bond_dissociation_enthalpy_kcal_per_mol": 91.3}
{"bond": "C-N", "radicals_formed": "acetyl radical, C[C]=O + [NH]C1CC(C(N)=O)OC1=O", "bond_dissociation_enthalpy_kcal_per_mol": 96.8}
{"bond": "C-H", "radicals_formed": "[CH2]C(=O)NC1CC(C(N)=O)OC1=O + hydrogen atom, [H]", "bond_dissociation_enthalpy_kcal_per_mol": 98.4}
{"bond": "C-H", "radicals_formed": "CC(=O)NC1[CH]C(C(N)=O)OC1=O + hydrogen atom, [H]", "bond_dissociation_enthalpy_kcal_per_mol": 100.7}
{"bond": "C-N", "radicals_formed": "CC(=O)NC1CC([C]=O)OC1=O + amino radical, [NH2]", "bond_dissociation_enthalpy_kcal_per_mol": 102.8}
{"bond": "N-H", "radicals_formed": "CC(=O)[N]C1CC(C(N)=O)OC1=O + hydrogen atom, [H]", "bond_dissociation_enthalpy_kcal_per_mol": 108.0}
{"bond": "N-H", "radicals_formed": "CC(=O)NC1CC(C([NH])=O)OC1=O + hydrogen atom, [H]", "bond_dissociation_enthalpy_kcal_per_mol": 115.5}